Computed positions (bohr), a relaxed molecule. Atoms in the order of the SMILES, hydrogens last

O=C(O)/C=C\C=N/CC(=O)O

Double bonds: O1=C2, C4=C5, C6=N7, C9=O10

Angles: O1–C2–O3 123°, O1–C2–C4 127°, O3–C2–C4 110°, C2–C4–C5 125°, C4–C5–C6 126°, C5–C6–N7 125°, C6–N7–C8 121°, N7–C8–C9 110°, C8–C9–O10 122°, C8–C9–O11 115°, O10–C9–O11 123°

atom x y z
O1 5.549 0.791 2.497
C2 5.882 -0.258 0.505
O3 8.199 -0.848 -0.368
C4 3.929 -1.085 -1.323
C5 1.430 -0.711 -1.079
C6 0.175 0.596 1.015
N7 -2.212 0.911 1.222
C8 -3.937 -0.062 -0.679
C9 -6.659 0.558 0.027
O10 -8.408 -0.069 -1.273
O11 -6.930 1.837 2.181
H12 9.389 -0.271 0.889
H13 4.641 -2.059 -2.970
H14 0.235 -1.430 -2.575
H15 1.358 1.356 2.499
H16 -3.596 0.762 -2.539
H17 -3.815 -2.111 -0.866
H18 -5.227 2.091 2.838